**Conformers (computed, isolated molecules, atoms numbered as in the SMILES, hydrogens last, ±0.1 kcal/mol)**

**COc1n[nH]c(NC(C)=O)n1**

{"conformer": "1", "shape": "C1-O2-C3-N4 0°; N5-C6-N7-C8 -1°; C6-N7-C8-C9 -180°; hydrogen bond N5-H···O10 2.11 Å", "delta_e_kcal_per_mol": 0.00}
{"conformer": "2", "shape": "C1-O2-C3-N4 180°; N5-C6-N7-C8 0°; C6-N7-C8-C9 -180°; hydrogen bond N5-H···O10 2.11 Å", "delta_e_kcal_per_mol": 1.36}
{"conformer": "3", "shape": "C1-O2-C3-N4 0°; N5-C6-N7-C8 179°; C6-N7-C8-C9 1°", "delta_e_kcal_per_mol": 6.91}

**COc1n[nH]cc1C#N**

{"conformer": "1", "shape": "C1-O2-C3-N4 0°", "delta_e_kcal_per_mol": 0.00}
{"conformer": "2", "shape": "C1-O2-C3-N4 180°", "delta_e_kcal_per_mol": 3.10}

**COc1n[nH]cc1O**

{"conformer": "1", "shape": "C1-O2-C3-N4 0°; C6-C7-O8-H14 -180°", "delta_e_kcal_per_mol": 0.00}
{"conformer": "2", "shape": "C1-O2-C3-N4 0°; C6-C7-O8-H14 -1°", "delta_e_kcal_per_mol": 2.96}
{"conformer": "3", "shape": "C1-O2-C3-N4 -180°; C6-C7-O8-H14 -3°", "delta_e_kcal_per_mol": 6.49}

**COc1n[nH]nc1S[C@@]1([N+](=O)[O-])COc2c1nnn2/C=N/O**

{"conformer": "1", "shape": "C1-O2-C3-N4 -13°; N6-C7-S8-C9 83°; C7-S8-C9-N10 173°; S8-C9-N10-O11 2°; N18-N19-C20-N21 -180°", "delta_e_kcal_per_mol": 0.00}
{"conformer": "2", "shape": "C1-O2-C3-N4 -11°; N6-C7-S8-C9 95°; C7-S8-C9-N10 80°; S8-C9-N10-O11 79°; N18-N19-C20-N21 180°", "delta_e_kcal_per_mol": 0.30}
{"conformer": "3", "shape": "C1-O2-C3-N4 2°; N6-C7-S8-C9 -5°; C7-S8-C9-N10 -64°; S8-C9-N10-O11 165°; N18-N19-C20-N21 -179°", "delta_e_kcal_per_mol": 0.82}

**COc1n[nH]nc1S[C@@]1([N+](=O)[O-])COc2c1nnn2/C=N\O**

{"conformer": "1", "shape": "C1-O2-C3-N4 -12°; N6-C7-S8-C9 95°; C7-S8-C9-N10 81°; S8-C9-N10-O11 80°; N18-N19-C20-N21 167°", "delta_e_kcal_per_mol": 0.00}
{"conformer": "2", "shape": "C1-O2-C3-N4 -11°; N6-C7-S8-C9 94°; C7-S8-C9-N10 83°; S8-C9-N10-O11 -98°; N18-N19-C20-N21 164°", "delta_e_kcal_per_mol": 0.00}
{"conformer": "3", "shape": "C1-O2-C3-N4 7°; N6-C7-S8-C9 -120°; C7-S8-C9-N10 146°; S8-C9-N10-O11 57°; N18-N19-C20-N21 -165°", "delta_e_kcal_per_mol": 0.23}
{"conformer": "4", "shape": "C1-O2-C3-N4 1°; N6-C7-S8-C9 -5°; C7-S8-C9-N10 -64°; S8-C9-N10-O11 166°; N18-N19-C20-N21 -167°", "delta_e_kcal_per_mol": 0.57}
{"conformer": "5", "shape": "C1-O2-C3-N4 4°; N6-C7-S8-C9 -10°; C7-S8-C9-N10 -63°; S8-C9-N10-O11 166°; N18-N19-C20-N21 -177°", "delta_e_kcal_per_mol": 0.62}

**COc1nc(B(O)O)n([C@@H](O)c2ccccc2)n1**

{"conformer": "1", "shape": "C1-O2-C3-N4 -180°; N4-C5-B6-O7 -7°; C5-B6-O7-H22 1°; C5-B6-O8-H23 -179°; C5-N9-C10-O11 69°; hydrogen bond O11-H···O8 2.10 Å", "delta_e_kcal_per_mol": 0.00}
{"conformer": "2", "shape": "C1-O2-C3-N4 -1°; N4-C5-B6-O7 11°; C5-B6-O7-H22 -1°; C5-B6-O8-H23 4°; C5-N9-C10-O11 -57°; hydrogen bond O8-H···O11 1.92 Å", "delta_e_kcal_per_mol": 0.23}
{"conformer": "3", "shape": "C1-O2-C3-N4 -1°; N4-C5-B6-O7 180°; C5-B6-O7-H22 -180°; C5-B6-O8-H23 0°; C5-N9-C10-O11 122°", "delta_e_kcal_per_mol": 1.69}
{"conformer": "4", "shape": "C1-O2-C3-N4 -180°; N4-C5-B6-O7 2°; C5-B6-O7-H22 0°; C5-B6-O8-H23 -180°; C5-N9-C10-O11 -67°; hydrogen bond O7-H···N4 2.27 Å", "delta_e_kcal_per_mol": 1.89}
{"conformer": "5", "shape": "C1-O2-C3-N4 1°; N4-C5-B6-O7 -179°; C5-B6-O7-H22 179°; C5-B6-O8-H23 -179°; C5-N9-C10-O11 145°", "delta_e_kcal_per_mol": 7.40}